## Bond lengths and angles of CS(=O)(=O)[C@H]1C=CCC[C@@H]1C=O, computed (isolated molecules, atoms numbered as in the SMILES, hydrogens last)

bond: length (Å)
C1-S2: 1.766
S2=O3: 1.436
S2=O4: 1.435
S2-C5: 1.800
C5-C6: 1.497
C6=C7: 1.334
C7-C8: 1.498
C8-C9: 1.524
C9-C10: 1.532
C10-C11: 1.511
C11=O12: 1.205
C10-C5: 1.528

angle: value (degrees)
C1-S2-O3: 107.9
C1-S2-O4: 108.1
C1-S2-C5: 103.8
O3-S2-O4: 119.5
O3-S2-C5: 107.0
O4-S2-C5: 109.5
S2-C5-C6: 112.5
S2-C5-C10: 108.1
C6-C5-C10: 113.1
C5-C6-C7: 123.2
C6-C7-C8: 123.9
C7-C8-C9: 112.1
C8-C9-C10: 111.1
C9-C10-C11: 109.8